Geometry, calculated (isolated molecules, Å, at the energy minimum):

43
C12H27NOSSi
C -1.75 -0.05 1.69
H -2.98 -0.97 -3.79
H -2.01 0.13 2.74
C -2.61 0.12 -0.92
C -1.95 1.20 -1.76
H 0.66 2.44 1.52
S -3.14 0.62 0.73
H 1.09 -2.53 -1.74
N 0.94 -0.40 -1.78
C 3.67 -0.94 2.42
Si 2.38 -0.37 1.19
C -0.38 0.54 1.37
H -2.56 2.11 -1.74
H -1.08 2.59 1.26
H -0.47 2.12 2.84
H -3.84 0.58 -3.85
H 3.86 1.16 -0.05
C 2.28 -1.68 -0.16
H -4.62 0.35 -1.66
H 0.87 0.11 3.10
H 3.18 -1.62 -0.78
H -0.93 1.44 -1.48
C -0.31 2.01 1.77
O -1.93 0.63 -3.06
C 2.91 1.28 0.48
H -1.91 -0.71 -0.81
H 3.37 -1.87 2.90
H 0.16 -0.41 -2.43
H 3.82 -0.20 3.20
H -4.07 -1.32 -1.68
H 2.33 -2.66 0.34
C -3.18 -0.04 -3.24
C -3.76 -0.29 -1.84
H 4.63 -1.11 1.93
C 0.72 -0.27 2.08
H 0.40 -1.31 2.20
H -0.22 0.47 0.30
H 3.07 2.02 1.27
H 2.18 1.66 -0.22
H 1.77 -0.24 -2.33
H -1.74 -1.13 1.54
H 0.15 -1.79 -0.46
C 1.05 -1.67 -1.07

Structure: C[C@H](CS[C@H]1CCOC1)C[Si](C)(C)CCN

43
C12H27NOSSi
S -1.75 0.30 -2.07
N 1.04 0.39 2.59
C -2.32 3.85 -2.01
O -0.96 3.99 -2.39
H 2.29 -4.05 -0.29
H 0.61 2.69 -2.36
H 1.37 -2.31 2.52
H -2.38 -2.42 1.41
H 3.29 0.07 -0.55
H -0.71 2.24 -3.46
C 2.20 -0.06 -0.62
H -2.68 4.83 -1.70
H 0.33 -0.08 3.14
C 2.57 -3.09 -0.72
Si 1.66 -1.69 0.12
C 2.29 -0.37 2.63
H -0.64 -0.04 0.68
H -0.22 -1.86 -1.34
H 3.04 0.21 2.09
H -2.91 3.50 -2.86
H 3.05 -2.29 2.05
H -0.46 -2.97 -0.00
H 3.65 -2.98 -0.60
H -2.41 -0.82 2.17
H -0.48 1.64 -0.55
H 2.66 -0.51 3.65
H -2.79 -1.47 -0.94
C -1.16 -0.95 0.39
C -2.28 -0.57 -0.58
C -0.47 2.66 -2.48
C 2.11 -1.73 1.96
H 1.17 1.30 3.01
H -2.02 3.28 0.04
C -2.30 2.81 -0.90
H 1.73 0.78 -0.11
H 2.35 -3.12 -1.78
C -1.17 1.86 -1.36
C -1.77 -1.54 1.65
H -3.03 0.04 -0.07
H -3.25 2.30 -0.78
H 1.93 -0.02 -1.68
H -1.00 -1.87 2.35
C -0.17 -1.94 -0.25

Structure: C[C@H](CS[C@@H]1CCOC1)C[Si](C)(C)CCN

54
C18H30N4O2
H 3.42 0.74 0.83
C 2.57 -0.37 3.24
C -1.13 -2.30 -0.46
N -2.38 0.79 1.97
H -1.21 -3.20 -1.09
O 4.73 -1.23 3.48
H 0.76 0.58 -5.15
C 0.08 0.42 -4.31
C 0.96 1.15 2.08
H 2.40 1.73 3.54
C -2.80 -1.11 -2.85
H 4.45 1.31 2.15
C 0.63 2.58 1.61
H -1.88 2.28 3.30
C 0.77 0.22 0.97
H 1.09 2.85 0.66
C -1.39 1.70 2.51
H 2.59 -1.11 2.46
H 1.44 -0.92 -3.30
C -0.39 -0.59 -2.21
H -1.10 2.30 0.60
H -0.57 -1.41 -5.26
N -2.40 -1.58 -0.43
C -0.17 0.95 3.10
C -1.33 -1.29 -3.22
H -3.43 -1.45 -3.67
H -1.10 -2.36 -3.25
N -0.82 2.64 1.51
O 4.06 0.26 4.91
H -1.86 -0.24 -5.08
H -2.99 -0.04 -2.72
C 3.46 1.40 1.70
H -3.19 1.31 1.67
H -3.27 -2.93 -1.81
N 3.89 -0.46 3.94
H 1.37 0.67 -2.54
C 0.78 -0.08 -3.05
H -0.42 -0.10 3.28
H 0.83 -2.10 -1.30
C -0.98 -0.65 -4.59
H -0.88 -2.63 0.54
H -2.02 0.29 1.17
C 0.50 -0.54 0.07
H 1.83 -0.61 4.00
H -0.40 1.38 -4.09
H -0.93 0.28 -1.83
H -4.26 -1.55 -1.35
C 2.37 1.04 2.69
H -2.91 -1.85 0.41
H 0.13 1.40 4.05
C 0.02 -1.43 -1.00
C -3.24 -1.85 -1.59
H 0.98 3.28 2.38
H 3.35 2.42 1.35

Structure: C[C@H](C[N+](=O)[O-])[C@]1(C#C[C@H]2CNCC[C@H]3CCC[C@@H]32)CN[C@@H](N)C1

54
C18H30N4O2
H 0.20 2.92 3.12
H -0.49 2.94 -0.67
C -1.01 2.51 0.19
C 1.87 3.66 2.03
H -1.99 0.19 -2.19
C -2.68 -1.61 -0.25
H -0.83 4.95 2.49
H -0.82 -4.10 -0.83
H 1.91 4.60 2.58
C 0.02 1.96 1.19
H -3.49 -0.66 -2.59
H 2.69 -0.22 1.05
H -2.38 3.18 1.71
H 3.79 3.26 2.90
H -2.30 4.28 0.33
N 1.47 -2.85 -2.61
N -2.56 -2.75 0.71
C 0.11 -0.88 -0.81
H -0.49 1.24 1.83
H -1.68 1.74 -0.18
C -0.03 -3.35 -0.77
H -2.24 -0.75 0.25
H 2.09 -2.15 -2.22
O -3.07 -3.81 0.38
C 1.20 -3.85 -1.58
C -2.40 -0.76 -2.53
O -1.97 -2.55 1.76
C 0.18 -2.22 -2.87
C 2.88 2.71 2.66
H -3.75 -1.47 -0.39
H 2.47 2.33 3.61
H -2.03 -0.95 -3.54
H 0.60 -5.80 -1.60
C -2.01 -1.89 -1.58
H 2.08 -3.94 -0.95
H 1.70 0.31 2.40
N 0.84 -5.08 -2.27
H -0.03 4.95 0.92
H -0.42 -2.90 -3.47
C -0.48 -2.05 -1.48
C 0.59 0.08 -0.25
C -1.71 3.62 0.97
C -0.54 4.32 1.65
H 2.18 3.87 1.01
H 1.69 1.86 -0.19
C 0.42 3.19 2.08
H 4.06 1.14 2.15
H 0.22 -3.18 0.27
N 3.26 1.63 1.77
H 0.31 -1.28 -3.40
H 1.62 -5.41 -2.81
H -2.41 -2.84 -1.97
C 2.22 0.65 1.49
C 1.16 1.19 0.51

Structure: C[C@H](C[N+](=O)[O-])[C@]1(C#C[C@@H]2CNCC[C@H]3CCC[C@H]32)CN[C@H](N)C1

30
C9H16ClNO2S
O 2.56 -0.23 -2.59
C -1.05 1.25 -0.65
H -1.25 -2.43 -0.52
H 0.95 1.97 3.33
H -0.07 -0.33 -2.41
N 2.42 -0.88 -1.57
C -1.26 -1.81 -1.41
O 3.19 -0.87 -0.62
H -2.02 0.81 -0.90
H -2.19 -1.25 -1.42
C -1.30 2.34 0.39
C -0.16 -0.47 1.07
H 0.15 -1.52 1.02
H -0.72 1.48 3.10
H 0.95 0.66 -0.36
H 1.32 -2.33 -0.57
H 0.77 -0.45 3.00
C -0.05 -0.88 -1.46
H -1.27 -2.47 -2.28
C -0.03 0.17 -0.32
C 0.25 1.56 2.60
S 0.12 2.86 1.37
C 0.73 0.20 2.13
H 1.22 -2.38 -2.35
C 1.20 -1.74 -1.47
H 1.74 0.28 1.73
H -1.20 -0.47 1.40
H -1.61 3.25 -0.12
H -0.70 1.76 -1.55
Cl -2.72 1.92 1.43

Structure: C[C@H](C[N+](=O)[O-])[C@@H]1CCCS[C@H](Cl)C1

30
C9H16ClNO2S
H 1.37 3.15 0.49
C 0.39 -1.43 0.38
H 1.35 1.22 -1.93
H -0.09 2.55 1.28
H -0.07 2.80 -0.46
C 1.01 1.03 0.22
C 0.52 2.46 0.39
H -0.19 -2.03 2.37
H 2.20 -0.15 -1.17
H -0.52 -0.36 -1.87
H -2.40 -3.10 1.63
N 3.09 1.71 -0.92
H -2.90 -0.40 -1.91
H 0.43 -1.92 -0.59
S -2.52 -2.23 -0.54
H -0.75 0.26 1.09
Cl -3.43 0.53 0.16
O 3.89 1.39 -0.06
C -0.14 0.00 0.22
C -1.92 -2.24 1.17
O 3.20 2.67 -1.67
C -2.41 -0.48 -0.94
C 1.85 0.87 -1.04
C -1.02 0.13 -1.03
H 1.65 0.78 1.06
H -2.34 -1.35 1.64
C -0.41 -2.31 1.34
H -1.16 1.18 -1.29
H -0.08 -3.34 1.22
H 1.42 -1.40 0.75

Structure: C[C@H](C[N+](=O)[O-])[C@@H]1CCCS[C@@H](Cl)C1